## Computed tautomers (gas phase, 298.15 K, machine-learned potential, ±1.5 kJ/mol)

tautomer A	tautomer B	ΔH (A to B) (kJ/mol)	ΔG (A to B) (kJ/mol)
COC=C(O)OCBr	COCC(=O)OCBr	-91.4	-90.4
O=C1C=CCC=C1S	Oc1ccccc1S	-67.6	-66.2
OC1=CCC=CC1=S	Oc1ccccc1S	-78.7	-79.6
O=C1CC=CC=C1S	Oc1ccccc1S	-72.2	-68.9
O=C1C=CCCC1=S	Oc1ccccc1S	-114.8	-113.0
[N-]=[N+]=CC(O)=CCCl	[N-]=[N+]=CC(=O)CCCl	-60.6	-60.9
C=CC1=CSC(=C)N1	C=Cc1csc(C)n1	-92.0	-93.5